# Tautomeric equilibria, calculated (gas phase, 298.15 K, from a machine-learned potential, ±2 kJ/mol)

tautomer A: tautomer B | ΔH (A to B) (kJ/mol) | ΔG (A to B) (kJ/mol) | B at equilibrium (%)
C=CC=C(C(=O)C(N)=O)C(C)(C)C: C=CC=C(C(=O)C(=N)O)C(C)(C)C | 51.6 | 54.3 | <1